# Bonds broken and formed (computed, isolated molecules, 298.15 K, bond dissociation enthalpies in kcal/mol, ±0.5 kcal/mol)

NCCSCCc1ccccc1 + [H][H] → CCc1ccccc1 + NCCS: ΔH -10.0 kcal/mol
  broken: C-S in NCCSCCc1ccccc1 74.7, H-H in [H][H] 104.1
  formed: C-H in CCc1ccccc1 101.8, S-H in NCCS 87.0